Calculated conformers of C=C[C@@H](O/C=C\CC#N)c1cccs1 (isolated molecules, atoms numbered as in the SMILES, hydrogens last, ±0.1 kcal/mol)

| conformer | shape | ΔE (kcal/mol) |
| --- | --- | --- |
| 1 | C1-C2-C3-O4 -136°; C2-C3-O4-C5 -169°; C3-O4-C5-C6 -146°; C5-C6-C7-C8 128°; C2-C3-C10-C11 111° | 0.00 |
| 2 | C1-C2-C3-O4 0°; C2-C3-O4-C5 -170°; C3-O4-C5-C6 -146°; C5-C6-C7-C8 133°; C2-C3-C10-C11 122° | 0.14 |
| 3 | C1-C2-C3-O4 0°; C2-C3-O4-C5 -172°; C3-O4-C5-C6 -154°; C5-C6-C7-C8 135°; C2-C3-C10-C11 122° | 0.19 |
| 4 | C1-C2-C3-O4 -136°; C2-C3-O4-C5 -168°; C3-O4-C5-C6 177°; C5-C6-C7-C8 -124°; C2-C3-C10-C11 108° | 0.28 |
| 5 | C1-C2-C3-O4 -136°; C2-C3-O4-C5 -167°; C3-O4-C5-C6 -152°; C5-C6-C7-C8 -117°; C2-C3-C10-C11 109° | 0.29 |